## Computed reaction energies (gas phase, 298.15 K, machine-learned potential, ±3 kJ/mol)

reaction,heat of reaction (kJ/mol),Gibbs energy of reaction (kJ/mol)
Fc1cocc1C1CC1 + O[N+](=O)[O-] (nitric acid) → O=[N+]([O-])c1occ(C2CC2)c1F + O (water),-97.2,-92.0
Fc1cocc1C1CC1 + ClCl (chlorine) → Fc1cocc1C1(Cl)CC1 + Cl (hydrogen chloride),-119.8,-115.3
Fc1cocc1Cc1ccccc1 + ClCl (chlorine) → Fc1c(Cc2ccccc2)coc1Cl + Cl (hydrogen chloride),-106.7,-104.1
Fc1cocc1Cc1ccccc1 + C (methane) → Cc1ccccc1 (toluene) + Cc1cocc1F,7.6,-5.8